Fish of single atoms of Si, Si15, calculated

Start (Å):
Si (5.80, -0.02, 0.04); Si (3.94, 0.96, 0.02); Si (2.20, 1.83, -0.03); Si (0.31, 2.71, -0.00); Si (-1.20, 1.79, 0.02); Si (-2.84, 0.39, -0.08); Si (-4.27, -0.91, 0.09); Si (-5.75, -2.06, 0.03); Si (-5.65, 0.03, 0.02); Si (-5.78, 2.00, 0.02); Si (-4.28, 0.88, -0.03); Si (-1.24, -1.69, 0.03); Si (0.30, -2.72, -0.05); Si (2.09, -1.75, -0.05); Si (3.92, -0.86, 0.03)

Relaxed: Si15
Energy released: 4268 kJ/mol, ±2%

Spiral of single atoms of Ca, Ca29

Start (Å):
Ca -0.65 1.55 -0.02
Ca -2.38 -0.07 -0.02
Ca -2.06 -2.45 -0.09
Ca 0.29 -3.62 0.01
Ca 2.53 -3.23 0.09
Ca 4.34 -1.57 -0.06
Ca 4.71 0.92 0.04
Ca 4.01 3.34 0.12
Ca 2.33 5.09 -0.09
Ca -0.04 5.89 0.02
Ca -2.41 5.75 -0.04
Ca -4.49 4.65 0.00
Ca -6.10 2.86 -0.06
Ca -6.98 0.48 0.00
Ca -7.06 -1.99 -0.02
Ca -6.36 -4.26 -0.03
Ca -4.89 -6.21 0.03
Ca -2.68 -7.58 -0.05
Ca -0.38 -8.26 0.01
Ca 2.11 -8.35 0.10
Ca 4.43 -7.64 -0.03
Ca 6.58 -6.08 0.11
Ca 8.15 -4.32 0.03
Ca 9.24 -2.09 0.04
Ca 9.53 0.29 -0.07
Ca 9.39 2.82 0.08
Ca 8.54 5.13 0.01
Ca 7.04 7.26 0.07
Ca 5.28 9.10 -0.03

Relaxed: Ca29
Energy released: 1754 kcal/mol, ±2%

Relaxed positions (Å):
Ca (-0.83, 1.44, -3.65); Ca (-1.17, -1.23, 2.28); Ca (1.84, -1.61, -3.45); Ca (1.83, 1.00, 3.29); Ca (1.79, -2.69, -0.02); Ca (5.37, -3.31, 1.14); Ca (5.69, -1.28, -2.35); Ca (4.02, 0.21, 0.45); Ca (3.17, 1.92, -2.77); Ca (0.34, 0.88, -0.36); Ca (-1.85, 4.08, -0.95); Ca (-1.62, 2.58, 2.47); Ca (-3.48, 0.77, -0.39); Ca (-1.57, -2.14, -1.68); Ca (-4.54, 0.26, 3.21); Ca (-4.32, -2.81, 0.92); Ca (-3.34, -5.50, -1.59); Ca (-0.96, -4.85, 1.34); Ca (0.43, -5.34, -2.24); Ca (2.63, -6.10, 0.98); Ca (4.12, -4.69, -2.25); Ca (2.17, -2.98, 3.51); Ca (5.24, -0.53, 3.90); Ca (7.64, -0.23, 1.05); Ca (6.72, 2.30, -1.45); Ca (5.34, 3.07, 2.10); Ca (4.53, 5.25, -1.20); Ca (1.71, 4.02, 0.82); Ca (1.10, 4.95, -2.92)

Heated to 2200 K, 1.5 ps at each temperature: Ca24 and 5 Ca